Geometry (calculated, isolated molecules, Å, at the energy minimum)

36
C13H16ClN3O2S
H 4.383 3.774 -1.174
O 0.814 1.849 1.870
N 2.043 1.717 -2.158
Cl -2.461 -0.939 -1.258
H -1.805 0.785 0.625
H -2.442 0.078 2.838
C -1.016 0.381 1.263
C 1.712 1.889 -0.819
H -0.815 -0.953 -3.564
N 0.404 0.223 -2.817
H 2.610 3.057 0.772
H 3.595 2.485 -3.419
C 0.231 1.227 1.003
H 0.026 -1.203 0.171
C 2.619 2.744 -0.254
C -0.468 -0.485 3.477
C -2.018 -1.784 0.296
C 3.175 2.480 -2.430
C -1.785 -3.220 -0.027
H 0.070 0.686 -0.979
H -0.960 -3.424 -0.700
C -0.789 -1.099 0.888
C 1.422 0.931 -3.110
H 0.505 -0.018 3.602
H 1.855 0.959 -4.103
C -2.517 -4.210 0.476
H -3.338 -4.013 1.152
O -0.058 -0.483 -3.928
C 3.542 3.112 -1.282
H -2.882 -1.662 0.947
H -1.357 1.454 3.110
C -1.417 0.436 2.731
S -0.318 -1.965 2.431
N 0.603 1.228 -0.309
H -0.855 -0.795 4.445
H -2.306 -5.240 0.233

Structure: C=C[C@H](Cl)[C@@H]1SCC[C@H]1C(=O)Nc1cccn1/C=N/O